**Calculated conformers of F/C=C/C=N/c1ccc(C(F)(F)F)cc1 (isolated molecules, atoms numbered as in the SMILES, hydrogens last, ±0.1 kcal/mol)**

conformer: shape | relative energy (kcal/mol)
1: C2-C3-C4-N5 179°; C4-N5-C6-C7 -47°; C8-C9-C10-F11 -102° | 0.00
2: C2-C3-C4-N5 8°; C4-N5-C6-C7 45°; C8-C9-C10-F11 -138° | 2.06